**Calculated proton affinities (isolated molecules, 298.15 K, machine-learned potential, ±0.5 kcal/mol)**

**C=CC=C(C)O**

ion formed	atom	proton affinity (kcal/mol)
C=CC=C(C)[OH2+]	O	178.9

**C=C(C=CB(O)O)OC**

ion formed	atom	proton affinity (kcal/mol)
C=C(C=CB(O)O)[OH+]C	O	202.0

**N#CC1CCN(N)C1**

ion formed	atom	proton affinity (kcal/mol)
N#CC1CC[NH+](N)C1	N	215.4
N#CC1CCN([NH3+])C1	N	212.1
[NH+]#CC1CCN(N)C1	N	193.5